Computed bond dissociation enthalpies (gas phase, 298.15 K, from a machine-learned potential, ±0.02 eV)

C#Cc1ccncc1-c1ccccc1:

bond	radicals formed	bond dissociation enthalpy (eV)
C-C	[C]#C + [c]1ccncc1-c1ccccc1	5.973
C-C	C#Cc1[c]cncc1 + phenyl radical, [c]1ccccc1	5.156
C-H	[C]#Cc1ccncc1-c1ccccc1 + hydrogen atom, [H]	5.736
C-H	C#Cc1[c]cncc1-c1ccccc1 + hydrogen atom, [H]	4.954
C-H	C#Cc1c[c]ncc1-c1ccccc1 + hydrogen atom, [H]	4.681
C-H	C#Cc1ccn[c]c1-c1ccccc1 + hydrogen atom, [H]	4.657
C-H	C#Cc1ccncc1-c1[c]cccc1 + hydrogen atom, [H]	4.896
C-H	C#Cc1ccncc1-c1c[c]ccc1 + hydrogen atom, [H]	4.890
C-H	C#Cc1ccncc1-c1cc[c]cc1 + hydrogen atom, [H]	4.897

COCC(CC1CC1)N=O:

bond	radicals formed	bond dissociation enthalpy (eV)
C-O	methyl radical, [CH3] + [O]CC(CC1CC1)N=O	3.614
C-O	methoxy radical, C[O] + [CH2]C(CC1CC1)N=O	3.585
C-C	[CH2]OC + O=N[CH]CC1CC1	2.404
C-C	COC[CH]N=O + [CH2]C1CC1	2.472
C-C	[CH2]C(COC)N=O + [CH]1CC1	4.171
C-N	COC[CH]CC1CC1 + [N]=O	1.727
C-H	[CH2]OCC(CC1CC1)N=O + hydrogen atom, [H]	4.169
C-H	CO[CH]C(CC1CC1)N=O + hydrogen atom, [H]	3.969
C-H	COC[C](CC1CC1)N=O + hydrogen atom, [H]	3.042
C-H	COCC([CH]C1CC1)N=O + hydrogen atom, [H]	4.104
C-H	COCC(C[C]1CC1)N=O + hydrogen atom, [H]	4.591
C-H	COCC(CC1[CH]C1)N=O + hydrogen atom, [H]	4.718

NC(=O)C1CCCC(Cl)C1:

bond	radicals formed	bond dissociation enthalpy (eV)
C-N	amino radical, [NH2] + O=[C]C1CCCC(Cl)C1	4.292
C-C	N[C]=O + ClC1C[CH]CCC1	3.745
C-Cl	NC(=O)C1C[CH]CCC1 + chlorine atom, [Cl]	3.739
N-H	[NH]C(=O)C1CCCC(Cl)C1 + hydrogen atom, [H]	4.877
C-H	NC(=O)[C]1CCCC(Cl)C1 + hydrogen atom, [H]	4.035
C-H	NC(=O)C1[CH]CCC(Cl)C1 + hydrogen atom, [H]	4.332
C-H	NC(=O)C1C[CH]CC(Cl)C1 + hydrogen atom, [H]	4.312
C-H	NC(=O)C1CC[CH]C(Cl)C1 + hydrogen atom, [H]	4.259
C-H	NC(=O)C1CCC[C](Cl)C1 + hydrogen atom, [H]	4.205
C-H	NC(=O)C1[CH]C(Cl)CCC1 + hydrogen atom, [H]	4.312

O=C(O)c1cc(Br)cc(C2CC2)n1:

bond	radicals formed	bond dissociation enthalpy (eV)
C-O	O=[C]c1cc(Br)cc(C2CC2)n1 + hydroxyl radical, [OH]	4.872
C-C	O=[C]O + Brc1c[c]nc(C2CC2)c1	4.405
C-Br	O=C(O)c1c[c]cc(C2CC2)n1 + bromine atom, [Br]	3.517
C-C	O=C(O)c1cc(Br)c[c]n1 + [CH]1CC1	4.918
O-H	[O]C(=O)c1cc(Br)cc(C2CC2)n1 + hydrogen atom, [H]	4.868
C-H	O=C(O)c1[c]c(Br)cc(C2CC2)n1 + hydrogen atom, [H]	5.101
C-H	O=C(O)c1cc(Br)[c]c(C2CC2)n1 + hydrogen atom, [H]	4.993
C-H	O=C(O)c1cc(Br)cc([C]2CC2)n1 + hydrogen atom, [H]	4.375
C-H	O=C(O)c1cc(Br)cc(C2[CH]C2)n1 + hydrogen atom, [H]	4.774